Geometry, computed (isolated molecules, Å, at the energy minimum)

32
C14H16NP
H -1.33 0.11 2.80
N -5.54 0.60 -3.00
H -0.53 -1.75 -1.93
C -4.41 0.56 -2.74
H -2.92 -1.64 -2.49
C 2.32 -0.38 1.98
H 3.08 -0.05 2.68
H 3.49 0.19 0.33
C -3.01 0.50 -2.42
H 1.60 1.34 -1.31
H 1.64 -1.55 -2.42
H -0.56 0.39 1.24
C 2.05 -0.76 -1.81
H 3.08 -0.50 -2.04
H 1.89 -1.44 4.78
C -0.95 1.62 -1.89
H 1.38 0.26 4.64
H 0.02 1.27 2.67
C -2.36 -0.73 -2.32
C -0.38 0.31 2.32
C -0.29 0.39 -1.78
H -2.80 2.63 -2.28
H 0.20 -1.01 5.00
C 1.62 -0.67 -0.38
H -0.40 2.53 -1.71
C 2.56 -0.25 0.67
C -2.30 1.68 -2.20
C 1.10 -0.78 4.44
H 0.85 -1.37 -0.07
C 1.14 0.36 -1.40
C -1.02 -0.78 -2.01
P 0.78 -1.08 2.66
SMILES: CP(C)/C=C\[C@@H]1C[C@H]1c1ccc(C#N)cc1

31
C13H16ClP
C -1.96 -0.40 -3.43
H -2.79 -0.91 -3.90
C 0.41 0.07 -3.34
H -3.16 0.59 -1.96
C -2.32 1.73 0.47
H -2.89 0.82 0.38
Cl -0.41 -1.62 -5.28
C -0.31 0.22 1.02
H 1.03 1.41 -1.79
C 3.09 -1.47 1.73
H -2.85 2.57 0.91
C -2.16 0.44 -2.34
C -0.85 1.57 0.82
H -0.41 2.34 1.44
P 1.30 -1.78 2.01
H 3.47 -0.66 2.36
C -1.28 2.01 -0.57
H 3.65 -2.38 1.96
C -1.09 1.10 -1.74
C -0.67 -0.57 -3.92
C 0.69 -0.09 1.86
H -0.75 -0.57 0.42
H 3.26 -1.23 0.69
H 0.32 -1.97 4.22
H 1.85 -2.84 4.13
C 1.34 -1.92 3.85
H -1.09 3.06 -0.78
C 0.19 0.91 -2.25
H 1.84 -1.07 4.31
H 1.14 0.70 2.45
H 1.40 -0.08 -3.73
SMILES: CP(C)/C=C/[C@@H]1C[C@@H]1c1ccc(Cl)cc1

31
C13H16ClP
C -3.33 -0.69 -2.10
C 0.05 -0.81 3.48
H -0.65 -0.10 -4.69
C 0.94 1.71 0.80
H -1.02 0.35 2.03
C -0.05 0.11 2.44
H -4.18 -0.36 -2.70
H 2.72 1.05 -0.34
C 1.31 -1.12 3.98
C 2.45 -0.54 3.46
C 2.33 0.37 2.42
P -1.83 0.27 -2.60
H -0.14 1.95 -1.12
H 2.20 2.75 -0.71
H -3.55 -0.49 -1.05
H 1.03 -0.83 -0.38
C 1.09 0.71 1.89
C 0.35 -0.16 -0.88
H 3.42 -0.80 3.86
H -3.19 -1.76 -2.24
C -1.59 -0.47 -4.27
H -2.40 -0.16 -4.92
C 0.53 1.28 -0.60
C 1.93 1.78 -0.32
H -1.56 -1.56 -4.23
H -0.83 -1.27 3.90
C -0.59 -0.69 -1.69
H 0.51 2.65 1.11
H 3.22 0.83 2.01
H -0.60 -1.77 -1.80
Cl 1.44 -2.26 5.28
SMILES: CP(C)/C=C\[C@@H]1C[C@@H]1c1ccc(Cl)cc1

31
C13H16ClP
H 0.60 -2.62 1.10
Cl -5.63 0.87 -0.53
C 2.73 -0.91 0.13
H -1.05 1.83 -1.77
C 0.20 1.68 0.67
H 2.81 -3.77 0.40
H 0.67 3.05 -1.01
H 0.43 1.64 1.72
C 0.31 -2.31 0.09
H 3.61 -1.32 0.62
H 0.84 0.57 -1.13
P 1.79 -2.00 -0.97
H -0.30 -3.09 -0.37
C -1.72 1.61 -0.96
C -3.07 1.41 -1.23
C -2.13 1.21 1.37
H 3.70 -3.49 -1.12
C 2.41 0.37 0.36
H -0.28 -1.41 0.16
H 1.88 3.08 0.35
C 1.25 1.05 -0.24
H 2.18 -4.39 -1.14
H 3.01 0.96 1.05
C 2.71 -3.56 -0.67
H -4.18 0.78 1.91
C -3.94 1.12 -0.19
H -3.44 1.49 -2.24
C 1.11 2.54 -0.17
C -1.23 1.51 0.35
H -1.78 1.12 2.39
C -3.49 1.01 1.11
SMILES: CP(C)/C=C\[C@@H]1C[C@H]1c1ccc(Cl)cc1